**Computed conformers (gas phase, atoms numbered as in the SMILES, hydrogens last, ±0.4 kJ/mol)**

CS(=O)(=O)O[C@H]1CCC[C@@H]1C(N)=O

{"conformer": "1", "shape": "C1-S2-O5-C6 177°; S2-O5-C6-C7 156°; C9-C10-C11-N12 158°; C10-C11-N12-H25 172°; hydrogen bond N12-H···O4 2.11 Å", "energy_above_the_lowest_kj_per_mol": 0.0}
{"conformer": "2", "shape": "C1-S2-O5-C6 180°; S2-O5-C6-C7 154°; C9-C10-C11-N12 165°; C10-C11-N12-H25 5°; hydrogen bond N12-H···O4 2.05 Å", "energy_above_the_lowest_kj_per_mol": 1.9}
{"conformer": "3", "shape": "C1-S2-O5-C6 -142°; S2-O5-C6-C7 177°; C9-C10-C11-N12 177°; C10-C11-N12-H25 177°; hydrogen bond N12-H···O3 2.06 Å", "energy_above_the_lowest_kj_per_mol": 5.7}
{"conformer": "4", "shape": "C1-S2-O5-C6 83°; S2-O5-C6-C7 97°; C9-C10-C11-N12 92°; C10-C11-N12-H25 7°", "energy_above_the_lowest_kj_per_mol": 8.7}

C=CC[C@H](O)CC(=O)C[S@](C)=O

{"conformer": "1", "shape": "C1-C2-C3-C4 -123°; C2-C3-C4-O5 -65°; C3-C4-O5-H19 151°; C3-C4-C6-C7 177°; C4-C6-C7-O8 -120°; hydrogen bond O5-H···O12 1.87 Å", "energy_above_the_lowest_kj_per_mol": 0.0}
{"conformer": "2", "shape": "C1-C2-C3-C4 -125°; C2-C3-C4-O5 -177°; C3-C4-O5-H19 54°; C3-C4-C6-C7 177°; C4-C6-C7-O8 -149°", "energy_above_the_lowest_kj_per_mol": 4.3}
{"conformer": "3", "shape": "C1-C2-C3-C4 -101°; C2-C3-C4-O5 61°; C3-C4-O5-H19 -44°; C3-C4-C6-C7 -68°; C4-C6-C7-O8 -13°", "energy_above_the_lowest_kj_per_mol": 4.8}
{"conformer": "4", "shape": "C1-C2-C3-C4 122°; C2-C3-C4-O5 -65°; C3-C4-O5-H19 173°; C3-C4-C6-C7 -179°; C4-C6-C7-O8 -6°; hydrogen bond O5-H···O8 2.14 Å", "energy_above_the_lowest_kj_per_mol": 5.3}
{"conformer": "5", "shape": "C1-C2-C3-C4 -122°; C2-C3-C4-O5 -62°; C3-C4-O5-H19 -177°; C3-C4-C6-C7 68°; C4-C6-C7-O8 -69°; hydrogen bond O5-H···O12 1.94 Å", "energy_above_the_lowest_kj_per_mol": 5.7}

C=CC[C@H](O)CC(=O)C[S@@](C)=O

{"conformer": "1", "shape": "C1-C2-C3-C4 120°; C2-C3-C4-O5 61°; C3-C4-O5-H19 175°; C3-C4-C6-C7 -180°; C4-C6-C7-O8 -6°; hydrogen bond O5-H···O8 2.10 Å", "energy_above_the_lowest_kj_per_mol": 0.0}
{"conformer": "2", "shape": "C1-C2-C3-C4 -120°; C2-C3-C4-O5 -175°; C3-C4-O5-H19 175°; C3-C4-C6-C7 180°; C4-C6-C7-O8 -5°; hydrogen bond O5-H···O8 2.13 Å", "energy_above_the_lowest_kj_per_mol": 1.2}
{"conformer": "3", "shape": "C1-C2-C3-C4 -122°; C2-C3-C4-O5 -62°; C3-C4-O5-H19 -42°; C3-C4-C6-C7 61°; C4-C6-C7-O8 -103°; hydrogen bond O5-H···O12 1.82 Å", "energy_above_the_lowest_kj_per_mol": 1.3}
{"conformer": "4", "shape": "C1-C2-C3-C4 105°; C2-C3-C4-O5 -62°; C3-C4-O5-H19 48°; C3-C4-C6-C7 180°; C4-C6-C7-O8 87°", "energy_above_the_lowest_kj_per_mol": 4.3}
{"conformer": "5", "shape": "C1-C2-C3-C4 -119°; C2-C3-C4-O5 -176°; C3-C4-O5-H19 -67°; C3-C4-C6-C7 65°; C4-C6-C7-O8 14°; hydrogen bond O5-H···O8 2.11 Å", "energy_above_the_lowest_kj_per_mol": 6.4}

C#CCCC(=C=O)CCl

{"conformer": "1", "shape": "C2-C3-C4-C5 -61°; C3-C4-C5-C6 120°; C4-C5-C8-Cl9 -64°", "energy_above_the_lowest_kj_per_mol": 0.0}
{"conformer": "2", "shape": "C2-C3-C4-C5 64°; C3-C4-C5-C6 -83°; C4-C5-C8-Cl9 -69°", "energy_above_the_lowest_kj_per_mol": 1.1}
{"conformer": "3", "shape": "C2-C3-C4-C5 -61°; C3-C4-C5-C6 -95°; C4-C5-C8-Cl9 70°", "energy_above_the_lowest_kj_per_mol": 2.4}
{"conformer": "4", "shape": "C2-C3-C4-C5 179°; C3-C4-C5-C6 117°; C4-C5-C8-Cl9 -66°", "energy_above_the_lowest_kj_per_mol": 2.5}
{"conformer": "5", "shape": "C2-C3-C4-C5 -180°; C3-C4-C5-C6 -104°; C4-C5-C8-Cl9 -79°", "energy_above_the_lowest_kj_per_mol": 3.5}